Calculated deprotonation enthalpies (gas phase, 298.15 K, machine-learned potential, ±0.6 kcal/mol)

**CN(C)c1cccc(C(=O)CBr)c1**

ion formed: atom; deprotonation enthalpy (kcal/mol)
CN(C)c1cccc(C(=O)[CH-]Br)c1: C; 352.7

**CN(C)c1cccc(C(=O)CC(=O)O)c1**

CN(C)c1cccc(C(=O)[CH-]C(=O)O)c1: C; 329.2
CN(C)c1cccc(C(=O)CC(=O)[O-])c1: O; 334.5